# Enthalpies of isomers (calculated, isolated molecules, 298.15 K)

## C12H15NS (±0.2 kcal/mol)

isomer: enthalpy above the lowest of these (kcal/mol)
C=C[C@@H](CC)S/C=C\c1ccncc1: 0.5
C=C[C@@H](CC)S/C=C/c1ccncc1: 0.0

## C13H11F3N4O2S (±0.3 kcal/mol)

CN(c1ccccc1)c1nc(S)nc(/C=N/O)c1OC(F)(F)F: 0.6
CN(c1ccccc1)c1nc(S)nc(/C=N\O)c1OC(F)(F)F: 0.0

## C12H10F4O (±0.3 kcal/mol)

C=C[C@@H](O/C=C/F)c1ccc(C(F)(F)F)cc1: 0.8
C=C[C@@H](O/C=C\F)c1ccc(C(F)(F)F)cc1: 0.0

## C12H11NO4S (±0.8 kcal/mol)

CS(=O)(=O)C(=O)/C=C/[C@@H](O)c1ccc(C#N)cc1: 40.8
O=S(=O)(O)Oc1ncccc1Cc1ccccc1: 0.0